Isomers, calculated (isolated molecules, 298.15 K)

C12H17F (±2 kJ/mol)

isomer: enthalpy above the lowest of these (kJ/mol)
Cc1ccc([C@@H](F)CC(C)C)cc1: 0
CC(C)C[C@@H](F)Cc1ccccc1: 2
CC(C)(C)CCc1ccc(F)cc1: 4
CC(C)CCCc1ccc(F)cc1: 13
FCCCCCCc1ccccc1: 26

C7H5Cl2NO2 (±2 kJ/mol)

O=C(O)N(Cl)c1ccc(Cl)cc1: 0
CC(=O)/C=C/c1onc(Cl)c1Cl: 157
O=[N+]([O-])c1ccc(C(Cl)Cl)cc1: 208

C9H7F5O (±3 kJ/mol)

Fc1ccc(C[C@@H](F)OC(F)(F)F)cc1: 0
COC(F)(F)c1c(F)cccc1C(F)F: 73

C16H21BClN3O3 (±1.4 kJ/mol)

CO[C@@H]1CNC[C@@H](CNc2c(B(O)O)ncc3cc(Cl)ccc23)C1: 0
CO[C@@H]1CNC[C@H](CNc2c(B(O)O)ncc3cc(Cl)ccc23)C1: 0

C13H15F3O (±1.1 kJ/mol)

CC(C)(C)c1cccc(/C=C\OC(F)(F)F)c1: 0
CC(C)(C)c1cccc(/C=C/OC(F)(F)F)c1: 2

C5H10O5S (±2 kJ/mol)

C[C@@H](CC(=O)O)OS(C)(=O)=O: 0
C[S@@](=O)CC(O)(O)CC(=O)O: 34
CC(=O)OCCOS(C)(=O)=O: 54
CC(=O)O[C@@H](CO)S(C)(=O)=O: 76
CS(=O)(=O)O[C@@H]1C[C@H](O)CO1: 97
COCOC(=O)CS(C)(=O)=O: 115
C[S@@](=O)COC(=O)OCCO: 134
COC(=O)COCS(C)(=O)=O: 136

C13H21BClNO5S2 (±1.4 kJ/mol)

CC(=O)[C@@H]1[C@@H](NS(=O)(=O)[C@H]2CCS[C@@H]2B(O)O)CC[C@@H]2C[C@@]21Cl: 0
CC(=O)[C@@H]1[C@@H](NS(=O)(=O)[C@@H]2CCS[C@H]2B(O)O)CC[C@@H]2C[C@@]21Cl: 6

C15H25ClN2O2S (±1.3 kJ/mol)

C=C[C@@]1(CN)CN[C@@H](O[C@H]2[C@@H](C)[C@@H](SC)[C@@H]2Cl)[C@@H]1C(C)=O: 0
C=C[C@@]1(CN)CN[C@H](O[C@@H]2[C@@H](C)[C@H](SC)[C@H]2Cl)[C@H]1C(C)=O: 2
C=C[C@@]1(CN)CN[C@@H](O[C@@H]2[C@@H](C)[C@@H](SC)[C@@H]2Cl)[C@@H]1C(C)=O: 13
C=C[C@@]1(CN)CN[C@@H](O[C@H]2[C@@H](C)[C@H](SC)[C@@H]2Cl)[C@H]1C(C)=O: 14